**Effects of one substituent (calculated, isolated molecules, 298.15 K, machine-learned potential, ±2 kJ/mol)**

Bond dissociation enthalpy

substituent	molecule	product	bond dissociation enthalpy (kJ/mol)
acetamido	C=CCNc1cccc(NC(C)=O)c1	[CH2]C=C + CC(=O)Nc1cccc([NH])c1	246.7
nitro	C=CCNc1cccc([N+](=O)[O-])c1	[CH2]C=C + [NH]c1cccc([N+](=O)[O-])c1	254.9
formyl	C=CCNc1cccc(C=O)c1	[CH2]C=C + [NH]c1cccc(C=O)c1	250.1
vinyl	C=CCNc1cccc(C=C)c1	[CH2]C=C + C=Cc1cccc([NH])c1	245.3
carboxy	C=CCNc1cccc(C(=O)O)c1	[CH2]C=C + [NH]c1cccc(C(=O)O)c1	249.4
chloro	C=CCNc1cccc(Cl)c1	[CH2]C=C + [NH]c1cccc(Cl)c1	248.9
carbamoyl	C=CCNc1cccc(C(N)=O)c1	[CH2]C=C + [NH]c1cccc(C(N)=O)c1	247.4
methylthio	C=CCNc1cccc(SC)c1	[CH2]C=C + CSc1cccc([NH])c1	240.1
cyano	C=CCNc1cccc(C#N)c1	[CH2]C=C + N#Cc1cccc([NH])c1	253.9
hydroxy	C=CCNc1cccc(O)c1	[CH2]C=C + [NH]c1cccc(O)c1	244.4
mercapto	C=CCNc1cccc(S)c1	[CH2]C=C + [NH]c1cccc(S)c1	246.6
acetyl	C=CCNc1cccc(C(C)=O)c1	[CH2]C=C + CC(=O)c1cccc([NH])c1	247.7

Deprotonation enthalpy

substituent	molecule	product	deprotonation enthalpy (kJ/mol)
acetyl	CC(=O)C1C=COC=C1	CC(=O)[C-]1C=COC=C1	1463.6
methylsulfonyl	CS(=O)(=O)C1C=COC=C1	CS(=O)(=O)[C-]1C=COC=C1	1487.5
nitro	O=[N+]([O-])C1C=COC=C1	O=[N+]([O-])[C-]1C=COC=C1	1421.9
carboxy	O=C(O)C1C=COC=C1	O=C(O)[C-]1C=COC=C1	1464.3
methoxycarbonyl	COC(=O)C1C=COC=C1	COC(=O)[C-]1C=COC=C1	1476.3
formyl	O=CC1C=COC=C1	O=C[C-]1C=COC=C1	1447.1
methylsulfinyl	CS(=O)C1C=COC=C1	CS(=O)[C-]1C=COC=C1	1521.6
cyano	N#CC1C=COC=C1	N#C[C-]1C=COC=C1	1477.7
carbamoyl	NC(=O)C1C=COC=C1	NC(=O)[C-]1C=COC=C1	1493.9

substituent	molecule	product	deprotonation enthalpy (kJ/mol)
amino	NCNC(=O)CN	N[CH-]C(=O)NCN	1564.1
acetyl	CC(=O)CC(=O)NCN	CC(=O)[CH-]C(=O)NCN	1413.5
methyl	CCC(=O)NCN	C[CH-]C(=O)NCN	1562.9
formyl	NCNC(=O)CC=O	NCNC(=O)[CH-]C=O	1400.6
isopropenyl	C=C(C)CC(=O)NCN	C=C(C)[CH-]C(=O)NCN	1508.9
peroxycarboxy	NCNC(=O)CC(=O)OO	NCNC(=O)[CH-]C(=O)OO	1387.2
dimethoxyphosphoryloxy	COP(=O)(OC)OCC(=O)NCN	COP(=O)(OC)O[CH-]C(=O)NCN	1521.8
carboxy	NCNC(=O)CC(=O)O	NCNC(=O)[CH-]C(=O)O	1415.1
acetoxy	CC(=O)OCC(=O)NCN	CC(=O)O[CH-]C(=O)NCN	1536.7
phenyl	NCNC(=O)Cc1ccccc1	NCNC(=O)[CH-]c1ccccc1	1496.3
nitroamino	NCNC(=O)CN[N+](=O)[O-]	NCNC(=O)[CH-]N[N+](=O)[O-]	1463.8
ethynyl	C#CCC(=O)NCN	C#C[CH-]C(=O)NCN	1477.4